**Heats of reaction (computed, gas phase, 298.15 K, machine-learned potential, ±2 kJ/mol)**

{"reaction": "COCC=NCCO + ClCl → COC(Cl)C=NCCO + Cl", "type": "chlorination of a saturated carbon", "reaction_enthalpy_kj_per_mol": -140, "delta_g_kj_per_mol": -136}
{"reaction": "COCC=NCCO + ClCl → OCCN=CCOCCl + Cl", "type": "chlorination of a saturated carbon", "reaction_enthalpy_kj_per_mol": -133, "delta_g_kj_per_mol": -130}
{"reaction": "COCC=NCCO + [H][H] → COCCNCCO", "type": "hydrogenation of the C=N bond", "reaction_enthalpy_kj_per_mol": -92, "delta_g_kj_per_mol": -53}
{"reaction": "COCC=NCCO → C=CN=CCOC + O", "type": "loss of water", "reaction_enthalpy_kj_per_mol": 28, "delta_g_kj_per_mol": -18}